Computed positions (bohr), molecules relaxed and distorted. Atoms in the order of the SMILES, hydrogens last

# C=C[C@H](S)O/C=C\c1ccncc1

0.1094 hartree higher:
{"atoms": ["C", "C", "C", "S", "O", "C", "C", "C", "C", "C", "N", "C", "C", "H", "H", "H", "H", "H", "H", "H", "H", "H", "H", "H"],
 "positions": [[1.27, -2.181, -5.586], [2.792, -3.728, -4.319], [2.9, -3.931, -1.509], [1.867, -7.059, -0.489], [1.489, -1.942, -0.425], [1.704, -1.714, 2.123], [0.587, 0.118, 3.464], [-1.018, 2.178, 2.579], [-1.352, 2.839, 0.044], [-2.846, 4.69, 0.029], [-4.182, 6.236, 1.136], [-3.853, 5.605, 3.559], [-2.317, 3.638, 4.357], [1.273, -2.174, -7.627], [-0.004, -0.91, -4.628], [4.039, -5.015, -5.305], [4.859, -3.828, -0.857], [-0.28, -7.022, -1.826], [2.819, -3.153, 3.053], [0.902, 0.019, 5.481], [-0.387, 1.825, -1.434], [-3.187, 5.382, -2.517], [-4.87, 6.735, 4.927], [-2.133, 3.235, 6.353]]}

Relaxed:
{"atoms": ["C", "C", "C", "S", "O", "C", "C", "C", "C", "C", "N", "C", "C", "H", "H", "H", "H", "H", "H", "H", "H", "H", "H", "H"],
 "positions": [[1.27, -2.181, -5.586], [2.792, -3.728, -4.319], [2.9, -3.931, -1.509], [1.867, -7.059, -0.489], [1.489, -1.942, -0.425], [1.704, -1.714, 2.123], [0.587, 0.118, 3.464], [-1.018, 2.178, 2.579], [-1.352, 2.839, 0.044], [-2.925, 4.85, -0.559], [-4.182, 6.236, 1.136], [-3.853, 5.605, 3.559], [-2.317, 3.638, 4.357], [1.273, -2.174, -7.627], [-0.004, -0.91, -4.628], [4.039, -5.015, -5.305], [4.859, -3.828, -0.857], [-0.28, -7.022, -1.826], [2.819, -3.153, 3.053], [0.902, 0.019, 5.481], [-0.387, 1.825, -1.434], [-3.187, 5.382, -2.517], [-4.87, 6.735, 4.927], [-2.133, 3.235, 6.353]]}

# C/N=N/CCF

0.0455 hartree higher:
{"atoms": ["C", "N", "N", "C", "C", "F", "H", "H", "H", "H", "H", "H", "H"],
 "positions": [[-1.368, 3.619, -2.435], [-0.462, 2.446, -0.192], [0.621, 0.245, -0.719], [1.536, -1.09, 1.596], [0.266, -3.732, 1.677], [-2.302, -3.7, 2.111], [-3.512, 4.045, -2.175], [-0.936, 2.635, -4.097], [-0.394, 5.633, -2.51], [3.551, -1.073, 1.347], [1.043, 0.004, 3.116], [1.195, -4.646, 2.906], [0.625, -4.53, -0.265]]}

Relaxed:
{"atoms": ["C", "N", "N", "C", "C", "F", "H", "H", "H", "H", "H", "H", "H"],
 "positions": [[-1.358, 3.695, -2.469], [-0.437, 2.373, -0.231], [0.572, 0.328, -0.751], [1.481, -1.006, 1.495], [0.366, -3.623, 1.556], [-2.202, -3.477, 2.042], [-3.38, 3.99, -2.232], [-0.972, 2.635, -4.189], [-0.456, 5.542, -2.526], [3.528, -1.185, 1.303], [1.024, 0.041, 3.208], [1.226, -4.745, 3.052], [0.608, -4.569, -0.257]]}